Isomers (computed, isolated molecules, 298.15 K)

C11H16O2 (±1 kJ/mol):

isomer,enthalpy above the lowest of these (kJ/mol)
C#C[C@@H]1[C@@H](C(=O)OC)CCC[C@@H]1C,7.6
C#C[C@H]1[C@@H](C(=O)OC)CCC[C@@H]1C,7.4
C#C[C@@H]1[C@H](C)CCC[C@@H]1C(=O)OC,0.7
C#C[C@@H]1[C@@H](C)CCC[C@H]1C(=O)OC,0.0

C9H9N3O (±2 kJ/mol):

isomer,enthalpy above the lowest of these (kJ/mol)
c1ccc(COc2nc[nH]n2)cc1,101.7
Cc1c(C(N)=O)ccc2cn[nH]c12,0.0

C14H25N3O (±1.2 kJ/mol):

isomer,enthalpy above the lowest of these (kJ/mol)
O=C(NC1CCC1)[C@@H]1NCN[C@H]2CCCCC[C@H]21,9.3
O=C(NC1CCC1)[C@@H]1NCN[C@@H]2CCCCC[C@H]21,1.5
O=C(NC1CCC1)[C@@H]1NCN[C@H]2CCCCC[C@@H]21,0.5
O=C(NC1CCC1)[C@@H]1NCN[C@@H]2CCCCC[C@@H]21,0.0

C9H13O3P (±2 kJ/mol):

isomer,enthalpy above the lowest of these (kJ/mol)
CC#CCC(=O)OC(=O)CP(C)C,40.0
CP(C)[C@@H](O)C(=O)Cc1ccco1,0.0

C19H22N2O2S (±1.4 kJ/mol):

isomer,enthalpy above the lowest of these (kJ/mol)
CNc1cc(/C=C\[C@@H]2CCCc3ccccc32)ccc1S(N)(=O)=O,3.9
CNc1cc(/C=C/[C@@H]2CCCc3ccccc32)ccc1S(N)(=O)=O,0.0

C4H8O3 (±0.7 kJ/mol):

isomer,enthalpy above the lowest of these (kJ/mol)
CO[C@@H](O)/C=C/O,15.4
CO[C@@H](O)/C=C\O,0.0